Deprotonation enthalpies (computed, isolated molecules, 298.15 K, ±2 kJ/mol):

**CC(=O)CNOC(C)=O**

ion formed: atom; deprotonation enthalpy (kJ/mol)
- [CH2-]C(=O)CNOC(C)=O: C; 1489
- [CH2-]C(=O)ONCC(C)=O: C; 1503
- CC(=O)C[N-]OC(C)=O: N; 1513

**NN1CCC(C(F)(F)F)CC1**

- [NH-]N1CCC(C(F)(F)F)CC1: N; 1612

**CC(=O)ONCCF**

- [CH2-]C(=O)ONCCF: C; 1511
- CC(=O)O[N-]CCF: N; 1526

**C#CCCC(C)C(=O)O**

- C#CCCC(C)C(=O)[O-]: O; 1428
- [C-]#CCCC(C)C(=O)O: C; 1522
- C#CCC[C-](C)C(=O)O: C; 1535

**C#CC1COC(=O)C1Cl**

- C#CC1COC(=O)[C-]1Cl: C; 1479
- [C-]#CC1COC(=O)C1Cl: C; 1520